Isomers, computed (gas phase, 298.15 K, machine-learned potential, ±0.3 kcal/mol)

**C7H14O**

isomer: enthalpy above the lowest of these (kcal/mol)
CCC(C)(C)C(C)=O: 0.0
C[C@H]1O[C@@H]1C(C)(C)C: 22.5
CC[C@H]1O[C@@H]1C(C)C: 24.5
C=CCC(C)(C)OC: 26.4
CCC(C)(C)[C@H]1CO1: 28.4

**C8H13NO2**

C=C[C@H](N)C[C@@H](C=C)C(=O)O: 0.0
C=C[C@H](N)C[C@H](C=C)C(=O)O: 0.5